Vibrations (calculated, gas phase, harmonic)

CN[C@H]1CC[C@H]2C[C@H](OC(=O)[C@]34CCC[C@H]3CNCC4)C[C@]2(C)C1, C20H34N2O2:

Vibrational wavenumbers, cm⁻¹: 12, 16, 37, 60, 72, 78, 91, 104, 117, 154, 177, 192, 205, 220, 233, 246, 264, 282, 305, 318, 322, 327, 345, 359, 374, 387, 411, 432, 448, 476, 499, 505, 530, 547, 558, 597, 640, 669, 692, 698, 722, 739, 760, 783, 794, 806, 846, 850, 859, 866, 868, 879, 903, 907, 926, 944, 945, 957, 960, 974, 987, 988, 1004, 1009, 1021, 1042, 1047, 1056, 1062, 1075, 1094, 1104, 1119, 1120, 1132, 1138, 1148, 1153, 1164, 1169, 1172, 1178, 1191, 1198, 1215, 1218, 1228, 1245, 1247, 1256, 1265, 1280, 1293, 1298, 1304, 1314, 1318, 1326, 1335, 1338, 1342, 1344, 1356, 1358, 1365, 1367, 1376, 1379, 1379, 1389, 1391, 1401, 1406, 1415, 1421, 1458, 1474, 1482, 1482, 1483, 1485, 1491, 1493, 1495, 1496, 1500, 1500, 1506, 1506, 1512, 1518, 1520, 1533, 1770, 2967, 2981, 3012, 3019, 3025, 3027, 3028, 3034, 3038, 3042, 3044, 3048, 3056, 3062, 3064, 3070, 3072, 3076, 3076, 3078, 3080, 3082, 3086, 3094, 3097, 3109, 3110, 3113, 3117, 3120, 3126, 3132, 3496, 3554
Zero-point energy: 331.2 kcal/mol
Entropy at 298.15 K (vibrations below 60 cm^-1 counted as 60): 653.9 J/(mol K)
Rotational constants (GHz): 0.553, 0.105, 0.104

CN[C@H]1CC[C@H]2C[C@H](OC(=O)[C@@]34CCC[C@H]3CNCC4)C[C@@]2(C)C1, C20H34N2O2:

Vibrational wavenumbers, cm⁻¹: 28, 32, 44, 50, 70, 99, 108, 131, 134, 151, 165, 196, 214, 219, 241, 243, 274, 280, 286, 317, 327, 339, 358, 374, 387, 404, 418, 432, 442, 460, 480, 498, 509, 516, 575, 581, 600, 619, 643, 712, 739, 760, 772, 784, 802, 816, 820, 860, 876, 886, 888, 891, 903, 918, 918, 946, 951, 957, 966, 981, 992, 999, 1007, 1016, 1023, 1029, 1068, 1072, 1084, 1087, 1088, 1106, 1111, 1124, 1129, 1141, 1154, 1160, 1163, 1167, 1171, 1176, 1186, 1197, 1214, 1223, 1234, 1238, 1239, 1249, 1264, 1265, 1277, 1298, 1304, 1306, 1321, 1324, 1326, 1328, 1341, 1343, 1351, 1352, 1359, 1362, 1370, 1380, 1385, 1392, 1393, 1394, 1401, 1409, 1432, 1459, 1475, 1481, 1483, 1485, 1486, 1490, 1493, 1494, 1501, 1502, 1506, 1506, 1509, 1512, 1517, 1520, 1527, 1770, 2930, 2980, 3000, 3006, 3012, 3016, 3023, 3027, 3027, 3034, 3040, 3042, 3044, 3047, 3059, 3069, 3069, 3071, 3075, 3076, 3080, 3081, 3099, 3100, 3102, 3103, 3104, 3112, 3114, 3117, 3119, 3126, 3505, 3537
Zero-point energy: 331.1 kcal/mol
Entropy at 298.15 K (vibrations below 60 cm^-1 counted as 60): 647.4 J/(mol K)
Rotational constants (GHz): 0.598, 0.114, 0.107

CC(C)[C@H](O)/C=C/C(=O)c1ccc(C#N)cc1, C14H15NO2:

Vibrational wavenumbers, cm⁻¹: 17, 32, 49, 71, 76, 102, 137, 142, 206, 211, 228, 237, 244, 271, 279, 296, 314, 353, 396, 407, 434, 494, 544, 548, 566, 587, 646, 651, 694, 746, 783, 806, 854, 863, 873, 892, 925, 936, 978, 984, 998, 1004, 1014, 1038, 1049, 1066, 1127, 1138, 1183, 1198, 1204, 1214, 1221, 1248, 1297, 1317, 1322, 1334, 1349, 1360, 1374, 1406, 1422, 1434, 1438, 1493, 1502, 1515, 1521, 1542, 1607, 1656, 1684, 1728, 2281, 2974, 3026, 3028, 3042, 3096, 3115, 3119, 3122, 3165, 3201, 3204, 3214, 3218, 3225, 3854
Zero-point energy: 162.6 kcal/mol
Entropy at 298.15 K (vibrations below 60 cm^-1 counted as 60): 554.3 J/(mol K)
Rotational constants (GHz): 1.283, 0.164, 0.154